Calculated bond lengths and angles of c1ccc(Oc2cccc(CC3CC3)c2)cc1 (isolated molecules, atoms numbered as in the SMILES, hydrogens last):

bond: length (Å)
- C1:C2: 1.391
- C2:C3: 1.390
- C3:C4: 1.391
- C4-O5: 1.376
- O5-C6: 1.377
- C6:C7: 1.388
- C7:C8: 1.389
- C8:C9: 1.391
- C9:C10: 1.394
- C10-C11: 1.505
- C11-C12: 1.511
- C12-C13: 1.500
- C13-C14: 1.507
- C10:C15: 1.393
- C4:C16: 1.389
- C16:C17: 1.390
- C17:C1: 1.391
- C15:C6: 1.389
- C14-C12: 1.500

angle: value (degrees)
- C2-C1-C17: 119.5
- C1-C2-C3: 120.7
- C2-C3-C4: 119.1
- C3-C4-O5: 122.3
- C3-C4-C16: 120.8
- O5-C4-C16: 116.8
- C4-O5-C6: 118.3
- O5-C6-C7: 117.2
- O5-C6-C15: 121.8
- C7-C6-C15: 121.0
- C6-C7-C8: 118.9
- C7-C8-C9: 120.6
- C8-C9-C10: 120.4
- C9-C10-C11: 121.1